Bonds broken and formed (calculated, isolated molecules, 298.15 K, bond dissociation enthalpies in kcal/mol, ±0.5 kcal/mol)

C=CCSC=CS + ClCl → C=CC(Cl)SC=CS + Cl: ΔH -27.4 kcal/mol
  broken: C-H in C=CCSC=CS 82.3, Cl-Cl in ClCl 57.8
  formed: C-Cl in C=CC(Cl)SC=CS 64.5, H-Cl in Cl 103.0